Calculated loss of carbon dioxide by substituent (gas phase, 298.15 K, ±1.8 kJ/mol)

substituent     molecule                   product                    reaction enthalpy (kJ/mol)
difluoromethyl  O=C(O)C(NBr)C(F)F          FC(F)CNBr + O=C=O          -45
cyanomethyl     N#CCC(NBr)C(=O)O           N#CCCNBr + O=C=O           -36
4-cyanophenyl   N#Cc1ccc(C(NBr)C(=O)O)cc1  N#Cc1ccc(CNBr)cc1 + O=C=O  -33
4-fluorophenyl  O=C(O)C(NBr)c1ccc(F)cc1    Fc1ccc(CNBr)cc1 + O=C=O    -30
H               O=C(O)CNBr                 CNBr + O=C=O               -28
hydroxymethyl   O=C(O)C(CO)NBr             OCCNBr + O=C=O             -28